**Calculated bond dissociation enthalpy by substituent (gas phase, 298.15 K, machine-learned potential, ±3 kJ/mol)**

substituent: molecule | product | bond dissociation enthalpy (kJ/mol)
acetyl: CC(=O)c1ccc2ccc(C(F)(F)F)nc2c1 | CC(=O)c1c[c]c2ccc(C(F)(F)F)nc2c1 + [H] | 473
isopropyl: CC(C)c1ccc2ccc(C(F)(F)F)nc2c1 | CC(C)c1c[c]c2ccc(C(F)(F)F)nc2c1 + [H] | 472
methoxy: COc1ccc2ccc(C(F)(F)F)nc2c1 | COc1c[c]c2ccc(C(F)(F)F)nc2c1 + [H] | 474
aminomethyl: NCc1ccc2ccc(C(F)(F)F)nc2c1 | NCc1c[c]c2ccc(C(F)(F)F)nc2c1 + [H] | 473
tert-butyl: CC(C)(C)c1ccc2ccc(C(F)(F)F)nc2c1 | CC(C)(C)c1c[c]c2ccc(C(F)(F)F)nc2c1 + [H] | 472
cyclopropyl: FC(F)(F)c1ccc2ccc(C3CC3)cc2n1 | FC(F)(F)c1ccc2[c]cc(C3CC3)cc2n1 + [H] | 473
nitro: O=[N+]([O-])c1ccc2ccc(C(F)(F)F)nc2c1 | O=[N+]([O-])c1c[c]c2ccc(C(F)(F)F)nc2c1 + [H] | 477
trifluoromethyl: FC(F)(F)c1ccc2ccc(C(F)(F)F)nc2c1 | FC(F)(F)c1c[c]c2ccc(C(F)(F)F)nc2c1 + [H] | 476
methylthio: CSc1ccc2ccc(C(F)(F)F)nc2c1 | CSc1c[c]c2ccc(C(F)(F)F)nc2c1 + [H] | 473
methyl: Cc1ccc2ccc(C(F)(F)F)nc2c1 | Cc1c[c]c2ccc(C(F)(F)F)nc2c1 + [H] | 473
carboxy: O=C(O)c1ccc2ccc(C(F)(F)F)nc2c1 | O=C(O)c1c[c]c2ccc(C(F)(F)F)nc2c1 + [H] | 475
dimethylamino: CN(C)c1ccc2ccc(C(F)(F)F)nc2c1 | CN(C)c1c[c]c2ccc(C(F)(F)F)nc2c1 + [H] | 472
methoxycarbonyl: COC(=O)c1ccc2ccc(C(F)(F)F)nc2c1 | COC(=O)c1c[c]c2ccc(C(F)(F)F)nc2c1 + [H] | 475
cyano: N#Cc1ccc2ccc(C(F)(F)F)nc2c1 | N#Cc1c[c]c2ccc(C(F)(F)F)nc2c1 + [H] | 476
H: FC(F)(F)c1ccc2ccccc2n1 | FC(F)(F)c1ccc2[c]cccc2n1 + [H] | 474
hydroxymethyl: OCc1ccc2ccc(C(F)(F)F)nc2c1 | OCc1c[c]c2ccc(C(F)(F)F)nc2c1 + [H] | 473
ethyl: CCc1ccc2ccc(C(F)(F)F)nc2c1 | CCc1c[c]c2ccc(C(F)(F)F)nc2c1 + [H] | 473
bromo: FC(F)(F)c1ccc2ccc(Br)cc2n1 | FC(F)(F)c1ccc2[c]cc(Br)cc2n1 + [H] | 474
fluoro: Fc1ccc2ccc(C(F)(F)F)nc2c1 | Fc1c[c]c2ccc(C(F)(F)F)nc2c1 + [H] | 476
ethynyl: C#Cc1ccc2ccc(C(F)(F)F)nc2c1 | C#Cc1c[c]c2ccc(C(F)(F)F)nc2c1 + [H] | 474
chloro: FC(F)(F)c1ccc2ccc(Cl)cc2n1 | FC(F)(F)c1ccc2[c]cc(Cl)cc2n1 + [H] | 474
carbamoyl: NC(=O)c1ccc2ccc(C(F)(F)F)nc2c1 | NC(=O)c1c[c]c2ccc(C(F)(F)F)nc2c1 + [H] | 474
formyl: O=Cc1ccc2ccc(C(F)(F)F)nc2c1 | O=Cc1c[c]c2ccc(C(F)(F)F)nc2c1 + [H] | 474
methylsulfonyl: CS(=O)(=O)c1ccc2ccc(C(F)(F)F)nc2c1 | CS(=O)(=O)c1c[c]c2ccc(C(F)(F)F)nc2c1 + [H] | 475
acetoxy: CC(=O)Oc1ccc2ccc(C(F)(F)F)nc2c1 | CC(=O)Oc1c[c]c2ccc(C(F)(F)F)nc2c1 + [H] | 475
acetamido: CC(=O)Nc1ccc2ccc(C(F)(F)F)nc2c1 | CC(=O)Nc1c[c]c2ccc(C(F)(F)F)nc2c1 + [H] | 474
amino: Nc1ccc2ccc(C(F)(F)F)nc2c1 | Nc1c[c]c2ccc(C(F)(F)F)nc2c1 + [H] | 473
vinyl: C=Cc1ccc2ccc(C(F)(F)F)nc2c1 | C=Cc1c[c]c2ccc(C(F)(F)F)nc2c1 + [H] | 473
hydroxy: Oc1ccc2ccc(C(F)(F)F)nc2c1 | Oc1c[c]c2ccc(C(F)(F)F)nc2c1 + [H] | 474
mercapto: FC(F)(F)c1ccc2ccc(S)cc2n1 | FC(F)(F)c1ccc2[c]cc(S)cc2n1 + [H] | 474